Relaxed molecules: computed positions (bohr); atoms in no particular order

H1: at (-1.005, 1.661, -6.828)
H2: at (5.248, 0.538, 1.858)
O3: at (1.054, 1.744, -2.424)
C4: at (-1.036, -3.498, 0.897)
H5: at (-1.501, -0.491, 6.323)
H6: at (2.083, -5.246, 5.950)
H7: at (-2.254, -4.669, 2.080)
H8: at (1.053, 5.183, -4.279)
O9: at (-4.801, 1.322, -2.150)
H10: at (4.289, -5.402, 3.461)
Si11: at (1.339, -1.808, 2.871)
H12: at (-2.924, 4.343, -6.491)
C13: at (2.454, 2.288, -0.351)
C14: at (3.616, -0.027, 0.741)
H15: at (4.215, -1.303, -0.762)
H16: at (-1.336, 4.798, -1.974)
C17: at (-2.031, 2.797, -5.456)
C18: at (3.275, -4.112, 4.710)
H19: at (1.111, 1.578, 6.103)
H20: at (-6.534, -1.178, -5.177)
O21: at (-5.197, -0.291, -6.041)
H22: at (4.665, -3.145, 5.885)
O23: at (2.620, 4.396, 0.498)
H24: at (-0.123, -4.727, -0.483)
H25: at (-1.396, 1.824, 3.926)
H26: at (-2.230, -2.158, -0.115)
C27: at (-0.253, 0.490, 5.006)
C28: at (-0.287, 3.851, -3.465)
C29: at (-4.115, 1.233, -4.314)

Bonds of each atom but hydrogen, with their lengths:
O3: C13 2.560, C28 2.706
C4: H7 2.063, Si11 3.520, H24 2.061, H26 2.060
O9: C29 2.272
Si11: C4 3.520, C14 3.591, C18 3.527, C27 3.518
C13: O3 2.560, C14 2.811, O23 2.279
C14: H2 2.057, Si11 3.591, C13 2.811, H15 2.061
C17: H1 2.056, H12 2.064, C28 2.849, C29 2.845
C18: H6 2.060, H10 2.062, Si11 3.527, H22 2.061
O21: H20 1.822, C29 2.545
O23: C13 2.279
C27: H5 2.063, Si11 3.518, H19 2.061, H25 2.062
C28: O3 2.706, H8 2.057, H16 2.054, C17 2.849
C29: O9 2.272, C17 2.845, O21 2.545

Double bonds: O9=C29, C13=O23

SMILES: C[Si](C)(C)CC(=O)OCCC(=O)O

Atoms in the order of the SMILES: C4, Si11, C18, C27, C14, C13, O23, O3, C28, C17, C29, O9, O21

O1: at (0.529, 4.765, -4.200)
H2: at (3.260, -2.500, -1.071)
N3: at (-1.514, 0.037, -3.001)
H4: at (-2.579, 1.602, -3.185)
H5: at (-2.135, -3.346, 5.835)
C6: at (-5.404, -2.401, -2.996)
C7: at (-1.146, -1.785, 4.969)
H8: at (2.370, 3.863, 1.965)
H9: at (-6.270, -0.547, -2.813)
C10: at (2.778, -0.513, -0.885)
C11: at (0.084, 2.611, 5.036)
C12: at (1.456, -0.092, 1.602)
H13: at (1.900, -0.624, -4.842)
C14: at (-2.562, -2.303, -3.010)
O15: at (4.150, 3.491, -2.402)
H16: at (-6.036, -3.279, -4.744)
C17: at (0.171, -2.102, 2.721)
Cl18: at (-2.823, 1.000, 8.904)
C19: at (1.397, 2.264, 2.786)
O20: at (-1.248, -4.201, -3.007)
C21: at (1.830, 3.113, -3.370)
H22: at (0.185, -3.930, 1.805)
C23: at (5.091, 1.165, -1.316)
H24: at (6.082, 1.659, 0.411)
H25: at (6.405, 0.316, -2.655)
C26: at (1.166, 0.332, -3.157)
H27: at (0.039, 4.435, 5.950)
H28: at (-6.006, -3.596, -1.437)
C29: at (-1.181, 0.579, 6.106)

Bonds of each atom but hydrogen, with their lengths:
O1: C21 2.261
N3: H4 1.902, C14 2.564, C26 2.701
C6: H9 2.054, C14 2.844, H16 2.056, H28 2.054
C7: H5 2.041, C17 2.625, C29 2.623
C10: H2 2.053, C12 2.848, C23 2.890, C26 2.911
C11: C19 2.628, H27 2.041, C29 2.622
C12: C10 2.848, C17 2.635, C19 2.637
C14: N3 2.564, C6 2.844, O20 2.308
O15: C21 2.542, C23 2.734
C17: C7 2.625, C12 2.635, H22 2.045
Cl18: C29 3.271
C19: H8 2.044, C11 2.628, C12 2.637
O20: C14 2.308
C21: O1 2.261, O15 2.542, C26 2.867
C23: C10 2.890, O15 2.734, H24 2.051, H25 2.059
C26: N3 2.701, C10 2.911, H13 2.072, C21 2.867
C29: C7 2.623, C11 2.622, Cl18 3.271

Double bonds: O1=C21, C14=O20
Aromatic bonds: C7:C17, C7:C29, C11:C19, C11:C29, C12:C17, C12:C19

SMILES: CC(=O)N[C@H]1C(=O)OC[C@H]1c1ccc(Cl)cc1

Atoms in the order of the SMILES: C6, C14, O20, N3, C26, C21, O1, O15, C23, C10, C12, C19, C11, C29, Cl18, C7, C17

C1: at (0.775, -0.160, 4.417)
H2: at (-4.520, -1.620, -4.867)
C3: at (-0.362, 1.337, 2.595)
H4: at (4.507, -3.715, 0.595)
C5: at (2.533, -1.991, 3.686)
C6: at (-1.063, 2.650, -1.863)
N7: at (-3.989, -0.883, -3.187)
C8: at (3.712, -3.551, 5.562)
H9: at (-2.623, -2.008, -2.463)
C10: at (1.985, -0.792, -0.670)
C11: at (3.137, -2.303, 1.140)
C12: at (0.227, 1.037, 0.041)
H13: at (-0.527, 3.716, -5.561)
H14: at (-1.252, 4.615, -1.315)
H15: at (2.441, -0.997, -2.649)
H16: at (0.315, 0.070, 6.392)
C17: at (-3.097, 1.628, -3.494)
N18: at (-0.563, 2.093, -4.546)
N19: at (4.664, -4.810, 7.078)
H20: at (-4.569, 2.935, -4.045)
H21: at (-1.727, 2.752, 3.156)

Bonds of each atom but hydrogen, with their lengths:
C1: C3 2.618, C5 2.641, H16 2.041
C3: C1 2.618, C12 2.638, H21 2.045
C5: C1 2.641, C8 2.710, C11 2.635
C6: C12 2.809, H14 2.049, C17 2.800, N18 2.785
N7: H2 1.910, H9 1.912, C17 2.682
C8: C5 2.710, N19 2.189
C10: C11 2.624, C12 2.635, H15 2.041
C11: H4 2.041, C5 2.635, C10 2.624
C12: C3 2.638, C6 2.809, C10 2.635
C17: C6 2.800, N7 2.682, N18 2.783, H20 2.044
N18: C6 2.785, H13 1.915, C17 2.783
N19: C8 2.189

Triple bond: C8#N19
Aromatic bonds: C1:C3, C1:C5, C3:C12, C5:C11, C10:C11, C10:C12

SMILES: N#Cc1ccc([C@H]2N[C@H]2N)cc1

Atoms in the order of the SMILES: N19, C8, C5, C1, C3, C12, C6, N18, C17, N7, C10, C11

C1: at (7.299, -1.846, 2.785)
C2: at (-5.205, -0.576, 0.809)
O3: at (0.944, 0.883, 1.882)
H4: at (-3.472, 0.392, 4.250)
C5: at (3.477, 0.554, 2.235)
C6: at (-2.456, -2.570, -2.430)
H7: at (-5.521, 4.104, -5.076)
C8: at (-6.015, 0.311, -3.764)
H9: at (1.330, -3.167, -1.446)
H10: at (-7.033, 0.124, 1.414)
C11: at (-4.537, 2.776, -3.851)
H12: at (3.663, -3.527, 2.244)
O13: at (-2.084, 2.505, -4.894)
H14: at (8.229, -3.660, 2.914)
H15: at (-6.343, -3.241, -1.930)
H16: at (-0.015, -2.658, 3.172)
H17: at (-5.987, -0.543, -5.643)
C18: at (4.873, 2.783, 2.431)
C19: at (7.462, 2.681, 2.800)
H20: at (8.523, 4.422, 2.949)
C21: at (4.692, -1.773, 2.407)
H22: at (-4.438, 3.615, -1.964)
H23: at (10.716, 0.283, 3.266)
H24: at (-2.198, -3.369, -4.297)
C25: at (-3.250, -0.426, 2.388)
C26: at (-0.652, -1.316, 1.733)
C27: at (-5.052, -1.625, -1.811)
H28: at (3.887, 4.566, 2.288)
C29: at (-0.495, -2.463, -0.849)
H30: at (-1.049, 1.647, -3.676)
H31: at (-7.984, 0.752, -3.317)
C32: at (8.695, 0.362, 2.982)

Bonds of each atom but hydrogen, with their lengths:
C1: H14 2.043, C21 2.635, C32 2.620
C2: H10 2.049, C25 2.517, C27 2.826
O3: C5 2.579, C26 2.721
C5: O3 2.579, C18 2.637, C21 2.631
C6: H24 2.047, C27 2.831, C29 2.521
C8: C11 2.875, H17 2.064, C27 2.914, H31 2.067
C11: H7 2.057, C8 2.875, O13 2.679, H22 2.067
O13: C11 2.679, H30 1.814
C18: C5 2.637, C19 2.617, H28 2.042
C19: C18 2.617, H20 2.044, C32 2.633
C21: C1 2.635, C5 2.631, H12 2.040
C25: C2 2.517, H4 2.046, C26 2.823
C26: O3 2.721, H16 2.068, C25 2.823, C29 2.830
C27: C2 2.826, C6 2.831, C8 2.914, H15 2.072
C29: C6 2.521, H9 2.045, C26 2.830
C32: C1 2.620, C19 2.633, H23 2.042

Double bonds: C2=C25, C6=C29
Aromatic bonds: C1:C21, C1:C32, C5:C18, C5:C21, C18:C19, C19:C32

C26 [C@H]: H16, O3, C29 anticlockwise seen from C25

SMILES: OCC[C@@H]1C=C[C@H](Oc2ccccc2)C=C1

Atoms in the order of the SMILES: O13, C11, C8, C27, C2, C25, C26, O3, C5, C18, C19, C32, C1, C21, C29, C6

H1: at (-7.064, 0.733, 1.270)
H2: at (-0.283, 2.940, -3.093)
H3: at (-0.126, -2.225, -2.276)
Br4: at (-7.265, -3.143, -1.349)
C5: at (-2.855, 1.933, -0.224)
H6: at (-3.193, 1.817, 1.817)
H7: at (3.832, 3.357, 2.022)
C8: at (5.402, -0.383, 2.113)
H9: at (0.191, 4.550, -0.199)
C10: at (-0.272, 2.729, -1.045)
C11: at (3.179, -3.519, -0.309)
C12: at (1.656, 0.786, -0.228)
C13: at (5.172, -2.861, 1.277)
C14: at (3.648, 1.429, 1.368)
H15: at (6.944, 0.143, 3.346)
H16: at (6.532, -4.270, 1.856)
C17: at (1.431, -1.709, -1.054)
H18: at (2.986, -5.445, -0.962)
H19: at (-8.472, 1.342, -1.754)
N20: at (-4.544, 1.310, -1.816)
C21: at (-6.901, 0.477, -0.768)

Bonds of each atom but hydrogen, with their lengths:
Br4: C21 3.684
C5: H6 2.072, C10 2.825, N20 2.403
C8: C13 2.625, C14 2.630, H15 2.043
C10: H2 2.059, C5 2.825, H9 2.061, C12 2.857
C11: C13 2.631, C17 2.624, H18 2.043
C12: C10 2.857, C14 2.632, C17 2.638
C13: C8 2.625, C11 2.631, H16 2.042
C14: H7 2.044, C8 2.630, C12 2.632
C17: H3 2.045, C11 2.624, C12 2.638
N20: C5 2.403, C21 2.711
C21: H1 2.060, Br4 3.684, H19 2.047, N20 2.711

Double bond: C5=N20
Aromatic bonds: C8:C13, C8:C14, C11:C13, C11:C17, C12:C14, C12:C17

N20=C5 E: C21 and C10 on opposite sides

SMILES: BrC/N=C/Cc1ccccc1

Atoms in the order of the SMILES: Br4, C21, N20, C5, C10, C12, C14, C8, C13, C11, C17

H1: at (0.617, -2.503, 2.885)
C2: at (4.234, -0.493, 0.071)
H3: at (-0.304, 0.250, 4.502)
C4: at (5.415, -1.668, -1.484)
H5: at (3.948, 1.325, 3.555)
H6: at (0.989, 4.570, 2.266)
O7: at (-3.803, -3.947, -0.112)
H8: at (-3.424, 0.692, 1.491)
H9: at (-4.793, -3.488, -3.983)
C10: at (2.754, 0.936, 1.921)
C11: at (1.692, 3.367, 0.746)
C12: at (-4.630, -2.463, -2.219)
C13: at (-1.634, 0.163, 0.613)
C14: at (0.329, -0.476, 2.683)
H15: at (0.231, 1.741, -2.683)
C16: at (-0.500, 2.410, -0.873)
H17: at (-0.505, -2.801, -2.061)
H18: at (3.096, 4.422, -0.322)
H19: at (-6.144, -1.150, -1.799)
H20: at (-1.894, 3.869, -1.273)
H21: at (6.478, -2.707, -2.832)
C22: at (-2.147, -2.046, -1.087)

Bonds of each atom but hydrogen, with their lengths:
C2: C4 2.279, C10 2.767
C4: C2 2.279, H21 2.007
O7: C12 2.707, C22 2.703
C10: C2 2.767, H5 2.061, C11 2.901, C14 2.908
C11: H6 2.062, C10 2.901, C16 2.888, H18 2.055
C12: O7 2.707, H9 2.047, H19 2.048, C22 2.761
C13: H8 2.063, C14 2.923, C16 2.923, C22 2.834
C14: H1 2.057, H3 2.058, C10 2.908, C13 2.923
C16: C11 2.888, C13 2.923, H15 2.063, H20 2.057
C22: O7 2.703, C12 2.761, C13 2.834, H17 2.053

Triple bond: C2#C4

C13 [C@@H]: H8, C22, C14 clockwise seen from C16

SMILES: C#C[C@H]1CC[C@@H]([C@@H]2CO2)C1

Atoms in the order of the SMILES: C4, C2, C10, C11, C16, C13, C22, C12, O7, C14

H1: at (-1.002, -0.442, 4.484)
H2: at (-0.986, 2.096, -1.939)
H3: at (3.674, 1.047, -2.287)
H4: at (0.836, -3.689, 1.765)
H5: at (2.427, -4.355, -2.566)
C6: at (-2.912, 1.021, 1.204)
H7: at (-0.269, 2.759, 3.744)
H8: at (-3.372, -0.894, 0.565)
C9: at (1.528, -2.157, 0.601)
C10: at (2.384, -2.488, -1.748)
C11: at (-0.651, 0.903, 2.952)
N12: at (-2.410, 2.779, -0.858)
H13: at (-4.517, 1.713, 2.297)
H14: at (-3.937, 2.912, -1.994)
N15: at (3.138, -0.478, -3.296)
O16: at (1.601, 0.217, 1.644)
H17: at (4.466, -0.951, -4.569)

Bonds of each atom but hydrogen, with their lengths:
C6: H8 2.071, C11 2.860, N12 2.756, H13 2.061
C9: H4 2.045, C10 2.522, O16 2.594
C10: H5 2.039, C9 2.522, N15 2.647
C11: H1 2.069, C6 2.860, H7 2.054, O16 2.693
N12: H2 1.914, C6 2.756, H14 1.908
N15: H3 1.906, C10 2.647, H17 1.899
O16: C9 2.594, C11 2.693

Double bond: C9=C10

C10=C9 Z: N15 and O16 on the same side

SMILES: N/C=C\OCCN

Atoms in the order of the SMILES: N15, C10, C9, O16, C11, C6, N12

C1: at (-1.517, -4.380, 3.458)
N2: at (3.702, 5.117, -2.758)
O3: at (-6.943, -3.111, 0.173)
C4: at (-4.847, -2.883, 0.778)
C5: at (-2.471, -2.597, 1.504)
H6: at (-3.967, 1.536, -1.190)
H7: at (-1.302, 4.804, -3.065)
H8: at (-0.276, -3.409, 4.771)
H9: at (5.498, 4.603, -3.105)
C10: at (3.257, 1.178, -0.447)
C11: at (-0.433, 3.258, -2.048)
C12: at (2.193, 3.175, -1.793)
H13: at (5.287, 1.077, -0.224)
C14: at (-0.878, -0.617, 0.357)
C15: at (-1.936, 1.398, -0.984)
H16: at (-3.042, -5.277, 4.490)
H17: at (2.946, 6.018, -4.253)
C18: at (1.747, -0.697, 0.601)
Cl19: at (0.343, -6.941, 2.157)
H20: at (2.639, -2.251, 1.580)

Bonds of each atom but hydrogen, with their lengths:
C1: C5 2.812, H8 2.051, H16 2.048, Cl19 3.422
N2: H9 1.900, C12 2.642, H17 1.902
O3: C4 2.193
C4: O3 2.193, C5 2.501
C5: C1 2.812, C4 2.501, C14 2.788
C10: C12 2.633, H13 2.045, C18 2.626
C11: H7 2.044, C12 2.640, C15 2.617
C12: N2 2.642, C10 2.633, C11 2.640
C14: C5 2.788, C15 2.642, C18 2.638
C15: H6 2.046, C11 2.617, C14 2.642
C18: C10 2.626, C14 2.638, H20 2.042
Cl19: C1 3.422

Double bonds: O3=C4, C4=C5
Aromatic bonds: C10:C12, C10:C18, C11:C12, C11:C15, C14:C15, C14:C18

SMILES: Nc1ccc(C(=C=O)CCl)cc1

Atoms in the order of the SMILES: N2, C12, C11, C15, C14, C5, C4, O3, C1, Cl19, C18, C10